## Calculated geometry and vibrations of CC(=O)NNc1ncnc(O)c1B(O)O, C6H9BN4O4 (gas phase, Å, at the energy minimum)

24
CC(=O)NNc1ncnc(O)c1B(O)O
O -0.292 2.655 0.173
C 1.398 0.895 -0.390
N 0.929 -1.492 -0.225
H -1.139 0.890 0.453
O 3.567 1.436 -1.146
O -3.260 0.262 0.908
H 4.356 0.957 -1.423
C -2.821 -0.875 0.837
H 2.475 -2.718 -0.769
C 0.548 -0.202 -0.087
C 2.165 -1.687 -0.656
H -3.078 -3.025 0.962
H -4.421 -2.121 0.234
H -4.165 -2.052 1.974
C -3.661 -2.109 1.012
H -1.075 -1.991 0.408
N 3.069 -0.765 -0.967
C 2.652 0.494 -0.825
H 2.658 3.146 -0.851
N -0.697 -0.016 0.367
N -1.507 -1.103 0.605
O 1.791 3.436 -0.554
B 0.979 2.390 -0.261
H -0.471 3.596 0.222

Harmonic vibrations (cm^-1): 23, 61, 74, 84, 90, 93, 179, 204, 218, 247, 252, 292, 348, 377, 414, 461, 472, 520, 525, 552, 556, 574, 609, 639, 655, 666, 683, 720, 741, 822, 888, 992, 1009, 1009, 1021, 1036, 1060, 1072, 1099, 1207, 1244, 1266, 1292, 1336, 1342, 1380, 1407, 1414, 1431, 1479, 1487, 1496, 1528, 1585, 1654, 1670, 1740, 3060, 3146, 3150, 3186, 3538, 3618, 3780, 3816, 3861
Zero-point energy: 469 kJ/mol
Entropy at 298.15 K (vibrations below 60 cm^-1 counted as 60): 505.4 J/(mol K)
Rotational constants (GHz): 1.028, 0.381, 0.279